Bond strengths of Cc1cccc2ccc(CN)cc12 (calculated, gas phase, 298.15 K, ±2 kJ/mol)

bond: radicals formed | bond dissociation enthalpy (kJ/mol)
- C-H: Cc1cc[c]c2ccc(CN)cc12 + hydrogen atom ([H]) | 473.6
- C-H: Cc1cccc2[c]cc(CN)cc12 + hydrogen atom ([H]) | 471.6
- C-H: Cc1c[c]cc2ccc(CN)cc12 + hydrogen atom ([H]) | 471.1
- C-H: Cc1cccc2c[c]c(CN)cc12 + hydrogen atom ([H]) | 471.0
- C-H: Cc1[c]ccc2ccc(CN)cc12 + hydrogen atom ([H]) | 470.9
- C-H: Cc1cccc2ccc(CN)[c]c12 + hydrogen atom ([H]) | 469.3
- C-C: methyl radical ([CH3]) + NCc1ccc2ccc[c]c2c1 | 432.9
- N-H: Cc1cccc2ccc(C[NH])cc12 + hydrogen atom ([H]) | 419.8
- C-C: Cc1cccc2cc[c]cc12 + [CH2]N | 399.6
- C-H: [CH2]c1cccc2ccc(CN)cc12 + hydrogen atom ([H]) | 371.5
- C-H: Cc1cccc2ccc([CH]N)cc12 + hydrogen atom ([H]) | 330.0
- C-N: [CH2]c1ccc2cccc(C)c2c1 + amino radical ([NH2]) | 302.4